**Computed reaction thermochemistry (isolated molecules, 298.15 K, from a machine-learned potential, ±0.5 kcal/mol)**

{"reaction": "FC1CCOCC1 + ClCl (chlorine) → FC1(Cl)CCOCC1 + Cl (hydrogen chloride)", "type": "chlorination of a saturated carbon", "delta_h_kcal_per_mol": -33.1, "gibbs_energy_of_reaction_kcal_per_mol": -32.1, "log10_k": 23.5}
{"reaction": "FC1CCOCC1 + ClCl (chlorine) → FC1CCOCC1Cl + Cl (hydrogen chloride)", "type": "chlorination of a saturated carbon", "delta_h_kcal_per_mol": -29.4, "gibbs_energy_of_reaction_kcal_per_mol": -28.8, "log10_k": 21.1}
{"reaction": "CSCCC(C)C(C)=O + CO (methanol) → COC(C)(O)C(C)CCSC", "type": "addition of methanol to the carbonyl group", "delta_h_kcal_per_mol": -6.7, "gibbs_energy_of_reaction_kcal_per_mol": 6.8, "log10_k": -5.0}
{"reaction": "CSCCC(C)C(C)=O + NO (hydroxylamine) → CSCCC(C)C(C)=NO + O (water)", "type": "oxime formation", "delta_h_kcal_per_mol": -9.0, "gibbs_energy_of_reaction_kcal_per_mol": -8.6, "log10_k": 6.3}
{"reaction": "N=CC=CO + C (methane) → C=CO (vinyl alcohol) + CC=N", "type": "exchange of groups with methane", "delta_h_kcal_per_mol": 15.9, "gibbs_energy_of_reaction_kcal_per_mol": 13.0, "log10_k": -9.5}
{"reaction": "N=CC=CO + BrBr (bromine) → N=CC(Br)C(O)Br", "type": "addition of bromine to the C=C bond", "delta_h_kcal_per_mol": -16.7, "gibbs_energy_of_reaction_kcal_per_mol": -6.0, "log10_k": 4.4}
{"reaction": "C=CCl (vinyl chloride) + O (water) → OCCCl", "type": "addition of water to the C=C bond", "delta_h_kcal_per_mol": -10.7, "gibbs_energy_of_reaction_kcal_per_mol": 0.4, "log10_k": -0.3}
{"reaction": "C=CCl (vinyl chloride) + Br (hydrogen bromide) → CC(Cl)Br", "type": "addition of hydrogen bromide to the C=C bond", "delta_h_kcal_per_mol": -16.6, "gibbs_energy_of_reaction_kcal_per_mol": -6.0, "log10_k": 4.4}